One bond to hydrogen stretched or pressed, computed positions (bohr) and forces (hartree/bohr, ±0.00018). Atoms in the order of the SMILES, hydrogens last

molecule	bond	relaxed length (bohr)	length (bohr)	force on H, away from its neighbour (hartree/bohr)	energy above the relaxed shape (hartree)
C[S@@](=O)[C@@H]1CC[C@@H](c2ccc(Cl)cc2)C1	C6–H23	2.058	1.893	0.0729	0.0055
COCCC[C@@H](N)Br	C1–H9	2.054	2.466	-0.0785	0.0198

C[S@@](=O)[C@@H]1CC[C@@H](c2ccc(Cl)cc2)C1

atom x y z Fx Fy Fz
C1 5.546 4.127 -5.259 -0.0005 -0.0002 0.0001
S2 3.577 4.529 -2.522 0.0000 0.0000 -0.0001
O3 1.020 5.197 -3.472 0.0003 -0.0001 0.0000
C4 3.452 1.230 -1.571 0.0002 0.0002 -0.0003
C5 2.135 -0.438 -3.565 0.0007 0.0000 0.0008
C6 0.083 -1.867 -2.114 0.0525 0.0186 0.0408
C7 -0.722 0.021 -0.073 0.0018 0.0000 0.0003
C8 -2.377 -1.025 1.982 -0.0004 -0.0002 0.0007
C9 -1.618 -3.087 3.447 0.0003 0.0002 -0.0005
C10 -3.145 -4.041 5.354 -0.0002 0.0002 0.0001
C11 -5.473 -2.917 5.810 0.0001 0.0000 -0.0002
Cl12 -7.390 -4.096 8.187 -0.0001 0.0000 0.0001
C13 -6.282 -0.870 4.389 0.0002 -0.0002 0.0003
C14 -4.724 0.060 2.487 0.0003 -0.0001 -0.0002
C15 1.835 1.036 0.841 -0.0003 0.0000 -0.0001
H16 5.747 5.984 -6.112 0.0000 0.0001 -0.0001
H17 7.385 3.411 -4.679 0.0002 0.0000 0.0000
H18 4.626 2.844 -6.577 0.0002 0.0002 0.0002
H19 5.413 0.697 -1.223 -0.0001 0.0001 -0.0001
H20 1.231 0.777 -4.966 -0.0001 0.0000 0.0001
H21 3.457 -1.679 -4.535 0.0000 0.0001 0.0000
H22 0.862 -3.559 -1.223 0.0011 0.0006 0.0007
H23 -1.358 -2.403 -3.218 -0.0555 -0.0202 -0.0427
H24 -1.714 1.573 -1.004 -0.0002 0.0002 -0.0002
H25 0.195 -3.971 3.103 -0.0002 0.0001 0.0001
H26 -2.548 -5.633 6.483 0.0000 0.0000 -0.0001
H27 -8.097 -0.018 4.771 -0.0001 0.0000 0.0000
H28 -5.344 1.661 1.378 -0.0001 0.0000 0.0000
H29 1.663 2.828 1.842 0.0001 0.0004 0.0002
H30 2.694 -0.319 2.137 0.0000 0.0000 0.0001

COCCC[C@@H](N)Br

atom x y z Fx Fy Fz
C1 2.237 -0.938 4.264 0.0349 0.0520 0.0234
O2 0.409 0.141 2.651 0.0041 0.0022 0.0031
C3 -1.190 -1.720 1.581 -0.0004 -0.0012 0.0000
C4 -2.812 -0.487 -0.434 0.0002 0.0004 0.0004
C5 -1.613 -0.142 -3.036 -0.0001 0.0002 -0.0004
C6 0.765 1.457 -3.214 0.0004 0.0004 0.0000
N7 0.759 3.584 -1.654 -0.0005 -0.0004 -0.0001
Br8 3.856 -0.866 -2.625 -0.0001 -0.0002 0.0001
H9 3.584 0.907 5.192 -0.0426 -0.0591 -0.0292
H10 3.468 -2.222 3.216 0.0023 0.0032 0.0007
H11 1.334 -1.968 5.811 0.0015 0.0031 0.0018
H12 -2.385 -2.514 3.073 -0.0001 -0.0002 0.0000
H13 -0.048 -3.248 0.780 0.0001 -0.0003 -0.0001
H14 -3.463 1.330 0.296 0.0000 -0.0002 -0.0001
H15 -4.496 -1.647 -0.698 0.0000 0.0000 0.0001
H16 -1.235 -1.973 -3.896 0.0000 -0.0001 0.0000
H17 -3.006 0.811 -4.230 0.0002 -0.0001 0.0002
H18 1.145 1.978 -5.158 -0.0001 -0.0001 0.0002
H19 2.251 4.726 -1.965 0.0002 0.0001 0.0000
H20 0.665 3.100 0.196 0.0002 0.0001 0.0000